Bond strengths of O=C(O)N1CCCOC1 (calculated, gas phase, 298.15 K, from a machine-learned potential, ±2 kJ/mol)

bond	radicals formed	bond dissociation enthalpy (kJ/mol)
O-H	[O]C(=O)N1CCCOC1 + hydrogen atom ([H])	454.8
C-O	O=[C]N1CCCOC1 + hydroxyl radical ([OH])	452.3
C-H	O=C(O)N1C[CH]COC1 + hydrogen atom ([H])	425.7
C-N	O=[C]O + C1C[N]COC1	412.7
C-H	O=C(O)N1CC[CH]OC1 + hydrogen atom ([H])	404.0
C-H	O=C(O)N1[CH]CCOC1 + hydrogen atom ([H])	396.5
C-H	O=C(O)N1[CH]OCCC1 + hydrogen atom ([H])	395.3